Distorted molecules: computed positions (Å) and forces (kcal/mol/Å, ±0.2); atoms in the order of the SMILES, hydrogens last

COCCC(=O)CN(C)C

Energy above the relaxed shape: 90.5 kcal/mol

atom x y z Fx Fy Fz
C1 0.031 -3.604 -0.123 -133.8 13.9 -83.9
O2 -0.076 -2.271 0.057 -35.3 89.4 35.9
C3 -1.431 -1.771 0.438 45.1 -145.9 55.5
C4 -1.406 -0.398 0.582 24.7 128.7 69.7
C5 -1.223 0.341 -0.667 56.1 60.6 -50.8
O6 -1.619 -0.027 -1.746 -7.2 -4.9 4.3
C7 -0.399 1.825 -0.636 26.0 -172.0 132.5
N8 0.835 1.721 0.259 -173.3 19.7 3.0
C9 1.178 3.013 0.575 149.7 47.5 -62.6
C10 1.715 0.802 -0.210 141.4 34.9 24.0
H11 -0.592 -3.828 -1.100 28.5 -9.1 37.0
H12 0.978 -3.739 -0.267 127.5 -32.3 -25.3
H13 -0.320 -4.194 0.640 -22.9 -30.6 47.6
H14 -1.725 -2.412 1.390 9.1 35.8 -37.4
H15 -2.085 -2.014 -0.312 -38.3 -24.5 -47.2
H16 -2.350 0.108 0.895 3.9 -21.6 8.1
H17 -0.635 -0.021 1.346 -22.7 -12.6 -25.4
H18 -1.113 2.420 -0.312 -65.3 77.6 45.2
H19 -0.144 2.008 -1.534 40.6 28.5 -151.7
H20 2.074 3.038 1.233 -15.8 -2.0 1.1
H21 1.719 3.589 -0.435 -23.1 -28.9 40.5
H22 0.556 3.811 0.814 -49.4 5.3 20.6
H23 2.238 1.160 -1.146 -7.9 -11.7 8.4
H24 2.576 0.814 0.632 -32.5 -9.3 -44.5
H25 1.402 -0.185 -0.291 -24.7 -36.6 -4.5

O=CCO/C=C\CCO

Energy above the relaxed shape: 7.3 kcal/mol

atom x y z Fx Fy Fz
O1 0.126 0.626 -2.258 60.4 -9.6 -4.8
C2 1.346 0.407 -2.324 -53.6 1.2 22.1
C3 2.166 -0.114 -1.119 -39.5 -57.5 -51.2
O4 1.407 -0.228 0.024 17.6 25.1 14.6
C5 0.486 -1.199 0.052 -50.3 -3.7 30.3
C6 -0.582 -1.148 0.908 38.0 -4.2 -32.5
C7 -0.913 -0.001 1.805 7.5 -7.5 -9.0
C8 -1.968 0.897 1.213 18.8 16.3 -31.7
O9 -1.435 1.644 0.079 -16.0 -3.9 26.2
H10 1.887 0.526 -3.269 2.4 1.6 -2.1
H11 2.557 -1.147 -1.462 -7.5 30.7 10.3
H12 2.973 0.520 -0.980 36.8 27.4 13.3
H13 0.645 -2.008 -0.637 0.0 -8.6 -3.7
H14 -1.230 -2.002 0.858 -6.4 -4.9 1.5
H15 -1.248 -0.376 2.755 -4.6 -4.1 12.2
H16 -0.017 0.582 1.966 3.7 5.4 3.0
H17 -2.256 1.640 1.930 -3.6 10.4 7.4
H18 -2.853 0.353 0.917 -6.0 -6.8 -2.6
H19 -1.073 1.037 -0.567 2.5 -7.4 -3.4

CC(=O)C[C@@H]1CC[C@@H]1[N+](=O)[O-]

Energy above the relaxed shape: 37.6 kcal/mol

atom x y z Fx Fy Fz
C1 -1.789 1.583 -2.130 170.6 -78.4 -10.3
C2 -0.910 1.575 -0.804 -91.8 15.7 -31.3
O3 -1.360 2.126 0.185 19.8 -3.8 -5.8
C4 0.289 0.773 -0.868 25.0 -40.1 88.5
C5 0.700 0.257 0.578 4.8 79.9 13.9
C6 1.956 -0.600 0.842 2.8 3.9 -23.3
C7 1.148 -1.375 1.864 -22.2 37.0 29.6
C8 -0.190 -0.798 1.253 58.7 5.1 52.9
N9 -0.784 -1.633 0.315 7.2 -93.9 -100.0
O10 -1.866 -1.258 -0.149 18.8 -15.1 9.4
O11 -0.103 -2.663 -0.168 -52.5 73.3 35.8
H12 -1.095 1.869 -2.992 -19.9 -9.5 22.2
H13 -2.480 2.232 -2.063 -117.4 103.2 14.2
H14 -2.133 0.586 -2.328 -5.7 -10.6 0.6
H15 1.089 1.358 -1.173 36.2 24.2 -23.6
H16 0.194 -0.100 -1.453 -5.2 -15.3 -27.7
H17 0.785 1.191 1.314 -13.9 -44.4 -36.2
H18 2.870 -0.069 1.191 -14.9 -11.9 -11.8
H19 2.097 -1.239 -0.045 13.0 5.4 9.4
H20 1.215 -2.412 1.865 4.2 -41.3 -2.5
H21 1.292 -1.016 2.909 -5.3 -1.3 -18.4
H22 -0.978 -0.538 1.909 -12.3 18.1 14.4